## Calculated enthalpies of isomers (gas phase, 298.15 K, ±0.018 eV)

### C8H13F3O

isomer: enthalpy above the lowest of these (eV)
C[C@@H]1CC[C@@H](OC(F)(F)F)CC1: 0.000
C/C(=C/C(C)(C)C)OC(F)(F)F: 0.839

### C7H13N9O7S

NCN(C(=O)Nc1nnno1)[C@]1([N+](=O)[O-])C[C@@H](S(N)(=O)=O)N[C@@H]1O: 0.288
NCN(C(=O)Nc1nnno1)[C@]1([N+](=O)[O-])C[C@H](S(N)(=O)=O)N[C@@H]1O: 0.125
NCN(C(=O)Nc1nnno1)[C@]1([N+](=O)[O-])C[C@H](S(N)(=O)=O)N[C@H]1O: 0.000
NCN(C(=O)Nc1nnno1)[C@]1([N+](=O)[O-])C[C@@H](S(N)(=O)=O)N[C@H]1O: 0.390

### C6H7BO2

dihydroxyborylbenzene, OB(O)c1ccccc1: 0.000
C#CCC=C=CB(O)O: 3.327
C#C[C@@H]1[C@H]2[C@H](B(O)O)[C@@H]12: 4.029
CC#CC=C=CB(O)O: 3.094